Conformers (calculated, isolated molecules, atoms numbered as in the SMILES, hydrogens last, ±0.1 kcal/mol):

**O[C@@H]1CC[C@H]2CCC[C@@H]2C1**

conformer: shape | relative energy (kcal/mol)
- 1: H11-O1-C2-C3 -56°; O1 on C2 equatorial; C6 on C5 equatorial; C8 on C9 equatorial | 0.00
- 2: H11-O1-C2-C3 178°; O1 on C2 equatorial; C6 on C5 equatorial; C8 on C9 equatorial | 0.00
- 3: H11-O1-C2-C3 -57° | 5.81
- 4: H11-O1-C2-C3 -179° | 5.87
- 5: H11-O1-C2-C3 62° | 6.66

**O[C@@H]1CC[C@@H]2CCCCC[C@H]2C1**

- 1: H13-O1-C2-C3 -59°; O1 on C2 axial; C6 on C5 equatorial; C10 on C11 equatorial | 0.00
- 2: H13-O1-C2-C3 178°; O1 on C2 axial; C6 on C5 equatorial; C10 on C11 equatorial | 0.04
- 3: H13-O1-C2-C3 64°; O1 on C2 axial; C6 on C5 equatorial; C10 on C11 equatorial | 0.52
- 4: H13-O1-C2-C3 179°; O1 on C2 axial; C6 on C5 equatorial; C10 on C11 equatorial | 2.60
- 5: H13-O1-C2-C3 -51° | 4.21

**O[C@@H]1CC[C@H]2CCCCC[C@@H]2C1**

- 1: H13-O1-C2-C3 179°; O1 on C2 equatorial; C6 on C5 equatorial; C10 on C11 equatorial | 0.00
- 2: H13-O1-C2-C3 -57°; O1 on C2 equatorial; C6 on C5 equatorial; C10 on C11 equatorial | 0.02
- 3: H13-O1-C2-C3 62°; O1 on C2 equatorial; C6 on C5 equatorial; C10 on C11 equatorial | 0.57
- 4: H13-O1-C2-C3 63°; O1 on C2 equatorial; C6 on C5 equatorial; C10 on C11 equatorial | 0.72
- 5: H13-O1-C2-C3 -56°; O1 on C2 equatorial; C6 on C5 equatorial; C10 on C11 equatorial | 3.07